Isomers, calculated (gas phase, 298.15 K)

C17H26N2 (±0.013 eV)

| isomer | ΔH relative to the lowest isomer listed (eV) |
| --- | --- |
| NC[C@H]1C[C@H]2CCC[C@@H]2C[C@@H]1NCc1ccccc1 | 0.000 |
| NC[C@H]1C[C@H]2CCC[C@@H]2C[C@H]1NCc1ccccc1 | 0.033 |
| NC[C@H]1C[C@@H]2CCC[C@H]2C[C@H]1NCc1ccccc1 | 0.107 |
| NC[C@H]1C[C@H]2CCC[C@H]2C[C@H]1NCc1ccccc1 | 0.175 |

C13H18N6O3S (±0.04 eV)

| isomer | ΔH relative to the lowest isomer listed (eV) |
| --- | --- |
| O=S(=O)([C@H]1CCCc2n[nH]nc2NC1)[C@H]1NCCc2ncoc21 | 0.000 |
| COc1cccc(N([C@H](C)n2ncnn2)S(=O)(=O)[C@@H]2CN2)c1C | 1.331 |

C8H11FO2 (±0.009 eV)

| isomer | ΔH relative to the lowest isomer listed (eV) |
| --- | --- |
| C=C(C)[C@H]1C(=O)OC[C@@H]1CF | 0.000 |
| C=C(C)[C@H]1C(=O)OC[C@H]1CF | 0.067 |

C9H16OS (±0.02 eV)

| isomer | ΔH relative to the lowest isomer listed (eV) |
| --- | --- |
| C[S@](=O)[C@H]1C[C@H]2CCC[C@@H]1C2 | 0.000 |
| C[S@](=O)[C@H]1CC[C@H](C2CC2)C1 | 0.939 |
| CC(C)/C=C(\C1CC1)[S@](C)=O | 1.505 |
| C[S@](=O)[C@H]1CC[C@@H]1C1CCC1 | 1.635 |